Relaxed molecules: calculated positions (Å); atoms in the order of the SMILES, hydrogens last

18
C7H7BrF2O
F 0.352 3.166 1.263
C -0.758 2.766 0.586
F -0.691 3.319 -0.647
C -0.745 1.255 0.501
Br -2.459 0.684 -0.214
C 0.409 0.728 -0.341
C 0.501 -0.750 -0.322
C 0.420 -1.703 -1.283
C 0.572 -2.963 -0.617
C 0.728 -2.675 0.696
O 0.689 -1.328 0.899
H -1.634 3.159 1.096
H -0.705 0.855 1.510
H 0.298 1.065 -1.369
H 1.327 1.166 0.058
H 0.264 -1.528 -2.332
H 0.561 -3.943 -1.058
H 0.873 -3.277 1.573

Bonds of each atom but hydrogen, with their lengths:
F1: C2 1.360
C2: F1 1.360, F3 1.353, C4 1.513, H12 1.087
F3: C2 1.353
C4: C2 1.513, Br5 1.943, C6 1.523, H13 1.086
Br5: C4 1.943
C6: C4 1.523, C7 1.481, H14 1.088, H15 1.093
C7: C6 1.481, C8 1.356, O11 1.364
C8: C7 1.356, C9 1.433, H16 1.075
C9: C8 1.433, C10 1.353, H17 1.075
C10: C9 1.353, O11 1.363, H18 1.074
O11: C7 1.364, C10 1.363

Aromatic bonds: C7:C8, C7:O11, C8:C9, C9:C10, C10:O11

SMILES: FC(F)[C@@H](Br)Cc1ccco1

28
C11H14O2S
C -0.239 3.624 -0.155
C -0.749 2.485 -0.633
C -2.177 2.088 -0.376
C -2.397 0.703 0.234
O -2.274 -0.344 -0.710
C 0.114 1.596 -1.483
O 0.469 0.368 -0.820
C 1.298 0.514 0.249
C 1.782 -0.542 0.913
C 1.542 -1.942 0.632
C 1.981 -2.999 1.396
C 1.597 -4.261 0.882
C 0.870 -4.152 -0.269
S 0.657 -2.520 -0.735
H 0.779 3.919 -0.374
H -0.832 4.296 0.451
H -2.624 2.834 0.285
H -2.733 2.111 -1.317
H -3.418 0.656 0.609
H -1.723 0.547 1.082
H -1.341 -0.566 -0.779
H -0.415 1.273 -2.378
H 1.028 2.114 -1.774
H 1.528 1.530 0.542
H 2.421 -0.329 1.758
H 2.557 -2.858 2.299
H 1.846 -5.205 1.343
H 0.453 -4.944 -0.870

Bonds of each atom but hydrogen, with their lengths:
C1: C2 1.336, H15 1.082, H16 1.082
C2: C1 1.336, C3 1.504, C6 1.503
C3: C2 1.504, C4 1.529, H17 1.092, H18 1.093
C4: C3 1.529, O5 1.415, H19 1.089, H20 1.094
O5: C4 1.415, H21 0.962
C6: C2 1.503, O7 1.440, H22 1.089, H23 1.090
O7: C6 1.440, C8 1.361
C8: O7 1.361, C9 1.338, H24 1.082
C9: C8 1.338, C10 1.448, H25 1.081
C10: C9 1.448, C11 1.376, S14 1.728
C11: C10 1.376, C12 1.416, H26 1.080
C12: C11 1.416, C13 1.366, H27 1.080
C13: C12 1.366, S14 1.711, H28 1.078
S14: C10 1.728, C13 1.711

Double bonds: C1=C2, C8=C9
Aromatic bonds: C10:C11, C10:S14, C11:C12, C12:C13, C13:S14

SMILES: C=C(CCO)CO/C=C\c1cccs1

16
C6H6O3S
C -2.202 3.867 -0.274
C -1.272 3.108 -0.181
C -0.156 2.182 -0.071
S -0.770 0.567 0.487
C 0.770 -0.290 0.447
O 1.822 0.234 0.175
C 0.651 -1.762 0.775
C 0.532 -2.580 -0.487
O 0.448 -2.145 -1.601
O 0.519 -3.895 -0.199
H -3.017 4.542 -0.362
H 0.582 2.534 0.645
H 0.338 2.039 -1.029
H 1.544 -2.076 1.315
H -0.218 -1.969 1.402
H 0.431 -4.358 -1.042

Bonds of each atom but hydrogen, with their lengths:
C1: C2 1.204, H11 1.062
C2: C1 1.204, C3 1.454
C3: C2 1.454, S4 1.816, H12 1.087, H13 1.087
S4: C3 1.816, C5 1.763
C5: S4 1.763, O6 1.206, C7 1.513
O6: C5 1.206
C7: C5 1.513, C8 1.509, H14 1.090, H15 1.091
C8: C7 1.509, O9 1.199, O10 1.346
O9: C8 1.199
O10: C8 1.346, H16 0.966

Double bonds: C5=O6, C8=O9
Triple bond: C1#C2

SMILES: C#CCSC(=O)CC(=O)O

22
C8H7N3O4
O 1.870 2.559 -2.562
N 0.937 2.534 -3.343
O 0.975 2.848 -4.520
C -0.408 2.133 -2.788
N -0.243 0.983 -1.954
C -0.398 1.166 -0.704
C -0.244 0.074 0.264
C -0.456 0.334 1.617
C -0.317 -0.675 2.560
C 0.039 -1.937 2.116
N 0.194 -3.014 3.106
O 0.525 -4.114 2.694
O -0.020 -2.738 4.277
C 0.260 -2.227 0.776
C 0.116 -1.211 -0.152
H -1.022 1.906 -3.652
H -0.772 3.024 -2.269
H -0.655 2.148 -0.293
H -0.729 1.331 1.936
H -0.475 -0.502 3.612
H 0.540 -3.228 0.486
H 0.282 -1.393 -1.205

Bonds of each atom but hydrogen, with their lengths:
O1: N2 1.217
N2: O1 1.217, O3 1.219, C4 1.509
O3: N2 1.219
C4: N2 1.509, N5 1.430, H16 1.084, H17 1.093
N5: C4 1.430, C6 1.273
C6: N5 1.273, C7 1.467, H18 1.095
C7: C6 1.467, C8 1.394, C15 1.398
C8: C7 1.394, C9 1.388, H19 1.082
C9: C8 1.388, C10 1.384, H20 1.078
C10: C9 1.384, N11 1.471, C14 1.389
N11: C10 1.471, O12 1.220, O13 1.222
O12: N11 1.220
O13: N11 1.222
C14: C10 1.389, C15 1.384, H21 1.079
C15: C7 1.398, C14 1.384, H22 1.081

Double bonds: O1=N2, N5=C6, N11=O12
Aromatic bonds: C7:C8, C7:C15, C8:C9, C9:C10, C10:C14, C14:C15

SMILES: O=[N+]([O-])C/N=C/c1ccc([N+](=O)[O-])cc1